Calculated geometry (isolated molecules, Å, at the energy minimum):

O=[N+]([O-])C/C(=N\O)c1ccccc1, C8H8N2O3

Rotational constants (GHz): 1.646, 0.505, 0.412

21
O=[N+]([O-])C/C(=N\O)c1ccccc1 C8H8N2O3
O 1.6893 2.2818 0.9106
N 1.0280 2.0771 1.9151
O 1.1425 2.6632 2.9759
C 0.0249 0.9599 1.8619
C -0.5646 0.7997 0.4924
N -1.4227 1.6374 0.0363
O -1.6559 2.6604 0.9552
C -0.2061 -0.3482 -0.3589
C 1.0762 -0.8952 -0.2952
C 1.4223 -1.9666 -1.1103
C 0.4897 -2.5037 -1.9892
C -0.7908 -1.9614 -2.0562
C -1.1389 -0.8894 -1.2473
H 0.5679 0.0712 2.1705
H -0.7333 1.2078 2.5963
H -2.2753 3.2263 0.4887
H 1.8183 -0.4624 0.3619
H 2.4219 -2.3742 -1.0627
H 0.7580 -3.3399 -2.6187
H -1.5200 -2.3792 -2.7356
H -2.1314 -0.4648 -1.2906

NC[C@H](CCl)CC(F)(F)F, C5H9ClF3N

Rotational constants (GHz): 2.060, 0.556, 0.500

19
NC[C@H](CCl)CC(F)(F)F C5H9ClF3N
N 0.2005 1.3586 -1.4187
C 0.3206 1.3133 0.0386
C 0.5066 -0.1248 0.5266
C 1.8304 -0.6957 0.0433
Cl 3.2217 0.1422 0.7884
C -0.5896 -1.0759 0.0417
C -1.9826 -0.7036 0.4714
F -2.4552 0.3676 -0.1902
F -2.0533 -0.4154 1.7765
F -2.8408 -1.7040 0.2401
H -0.7700 1.3234 -1.6978
H 0.5765 2.2224 -1.7790
H 1.2047 1.8758 0.3333
H -0.5311 1.7644 0.5513
H 0.5089 -0.1197 1.6181
H 1.9320 -1.7448 0.3064
H 1.9239 -0.5721 -1.0321
H -0.5935 -1.1334 -1.0470
H -0.4095 -2.0784 0.4291